Conformers (computed, gas phase, atoms numbered as in the SMILES, hydrogens last, machine-learned potential, ±0.004 eV)

N#CCOC(=O)[C@@H](O)C(F)(F)F

conformer	shape	relative energy (eV)
1	C2-C3-O4-C5 78°; C3-O4-C5-O6 -1°; O4-C5-C7-O8 170°; C5-C7-O8-H16 15°; C5-C7-C9-F10 -53°; hydrogen bond O8-H···O6 2.08 Å	0.000
2	C2-C3-O4-C5 77°; C3-O4-C5-O6 -1°; O4-C5-C7-O8 165°; C5-C7-O8-H16 21°; C5-C7-C9-F10 -56°; hydrogen bond O8-H···O6 2.12 Å	0.000
3	C2-C3-O4-C5 178°; C3-O4-C5-O6 -2°; O4-C5-C7-O8 163°; C5-C7-O8-H16 24°; C5-C7-C9-F10 -57°; hydrogen bond O8-H···O6 2.14 Å	0.014
4	C2-C3-O4-C5 -76°; C3-O4-C5-O6 -3°; O4-C5-C7-O8 162°; C5-C7-O8-H16 25°; C5-C7-C9-F10 -177°; hydrogen bond O8-H···O6 2.14 Å	0.014
5	C2-C3-O4-C5 -179°; C3-O4-C5-O6 0°; O4-C5-C7-O8 -32°; C5-C7-O8-H16 50°; C5-C7-C9-F10 174°	0.088

N#CCOC(=O)[C@@H](O)CN

conformer	shape	relative energy (eV)
1	C2-C3-O4-C5 177°; C3-O4-C5-O6 -4°; O4-C5-C7-O8 -178°; C5-C7-O8-H14 -7°; C5-C7-C9-N10 -53°; hydrogen bond O8-H···O6 2.07 Å	0.000
2	C2-C3-O4-C5 79°; C3-O4-C5-O6 -2°; O4-C5-C7-O8 -176°; C5-C7-O8-H14 -10°; C5-C7-C9-N10 -54°; hydrogen bond O8-H···O6 2.07 Å	0.002
3	C2-C3-O4-C5 76°; C3-O4-C5-O6 5°; O4-C5-C7-O8 -15°; C5-C7-O8-H14 80°; C5-C7-C9-N10 -71°; hydrogen bond O8-H···N10 2.21 Å	0.045
4	C2-C3-O4-C5 79°; C3-O4-C5-O6 1°; O4-C5-C7-O8 175°; C5-C7-O8-H14 4°; C5-C7-C9-N10 -176°; hydrogen bond O8-H···O6 2.09 Å	0.078
5	C2-C3-O4-C5 179°; C3-O4-C5-O6 0°; O4-C5-C7-O8 176°; C5-C7-O8-H14 5°; C5-C7-C9-N10 179°; hydrogen bond O8-H···O6 2.08 Å	0.086

N#CCOC(=O)[C@@H](O)Cc1ccccc1

conformer	shape	relative energy (eV)
1	C2-C3-O4-C5 -174°; C3-O4-C5-O6 -4°; O4-C5-C7-O8 177°; C5-C7-O8-H19 6°; C5-C7-C9-C10 -50°; hydrogen bond O8-H···O6 2.08 Å	0.000
2	C2-C3-O4-C5 -169°; C3-O4-C5-O6 -6°; O4-C5-C7-O8 179°; C5-C7-O8-H19 3°; C5-C7-C9-C10 -48°; hydrogen bond O8-H···O6 2.07 Å	0.001
3	C2-C3-O4-C5 80°; C3-O4-C5-O6 -3°; O4-C5-C7-O8 178°; C5-C7-O8-H19 3°; C5-C7-C9-C10 -51°; hydrogen bond O8-H···O6 2.07 Å	0.017
4	C2-C3-O4-C5 78°; C3-O4-C5-O6 -1°; O4-C5-C7-O8 -16°; C5-C7-O8-H19 66°; C5-C7-C9-C10 -67°	0.022
5	C2-C3-O4-C5 177°; C3-O4-C5-O6 4°; O4-C5-C7-O8 -20°; C5-C7-O8-H19 50°; C5-C7-C9-C10 -58°	0.057

N#CCOC(=O)[C@@H](O)F

conformer	shape	relative energy (eV)
1	C2-C3-O4-C5 79°; C3-O4-C5-O6 -1°; O4-C5-C7-O8 162°; C5-C7-O8-H13 29°; hydrogen bond O8-H···O6 2.20 Å	0.000
2	C2-C3-O4-C5 178°; C3-O4-C5-O6 -2°; O4-C5-C7-O8 159°; C5-C7-O8-H13 32°; hydrogen bond O8-H···O6 2.22 Å	0.010

N#CCOC(=O)C(O)O

conformer	shape	relative energy (eV)
1	C2-C3-O4-C5 79°; C3-O4-C5-O6 -2°; O4-C5-C7-O8 -79°; C5-C7-O8-H13 -178°; C5-C7-O9-H14 36°	0.000
2	C2-C3-O4-C5 -178°; C3-O4-C5-O6 2°; O4-C5-C7-O8 -157°; C5-C7-O8-H13 -38°; C5-C7-O9-H14 180°	0.004
3	C2-C3-O4-C5 77°; C3-O4-C5-O6 2°; O4-C5-C7-O8 80°; C5-C7-O8-H13 179°; C5-C7-O9-H14 -38°	0.014
4	C2-C3-O4-C5 76°; C3-O4-C5-O6 2°; O4-C5-C7-O8 78°; C5-C7-O8-H13 70°; C5-C7-O9-H14 -23°; hydrogen bond O9-H···O6 2.14 Å	0.031
5	C2-C3-O4-C5 180°; C3-O4-C5-O6 2°; O4-C5-C7-O8 75°; C5-C7-O8-H13 -86°; C5-C7-O9-H14 -32°	0.090

N#CCOC(=O)[C@@H](O)[N+](=O)[O-]

conformer	shape	relative energy (eV)
1	C2-C3-O4-C5 79°; C3-O4-C5-O6 -2°; O4-C5-C7-O8 172°; C5-C7-O8-H15 27°; C5-C7-N9-O10 101°	0.000
2	C2-C3-O4-C5 -76°; C3-O4-C5-O6 -2°; O4-C5-C7-O8 165°; C5-C7-O8-H15 34°; C5-C7-N9-O10 93°	0.022
3	C2-C3-O4-C5 173°; C3-O4-C5-O6 -2°; O4-C5-C7-O8 156°; C5-C7-O8-H15 38°; C5-C7-N9-O10 -93°	0.026
4	C2-C3-O4-C5 -177°; C3-O4-C5-O6 1°; O4-C5-C7-O8 -60°; C5-C7-O8-H15 76°; C5-C7-N9-O10 66°	0.074